Electron affinities of radicals (calculated, isolated molecules, 298.15 K, machine-learned potential, ±2 kJ/mol)

radical: anion; electron affinity (kJ/mol)
- CC1CCCC(C[NH])N1: CC1CCCC(C[NH-])N1; 92
- CC1CCCC(CN)[N]1: CC1CCCC(CN)[N-]1; 113
- CS(=O)(=O)c1ccccc1NC1CC[N]CC1: CS(=O)(=O)c1ccccc1NC1CC[N-]CC1; 122
- CS(=O)(=O)[CH]OCOCCc1ccccc1: CS(=O)(=O)[CH-]OCOCCc1ccccc1; 188
- [CH2]S(=O)(=O)c1ccccc1NC1CCNCC1: [CH2-]S(=O)(=O)c1ccccc1NC1CCNCC1; 233
- C#C[CH]C(=O)c1cccc(C#C)c1: C#C[CH-]C(=O)c1cccc(C#C)c1; 235
- [CH2]S(=O)(=O)COCOCCc1ccccc1: [CH2-]S(=O)(=O)COCOCCc1ccccc1; 239
- CS(=O)(=O)c1ccccc1[N]C1CCNCC1: CS(=O)(=O)c1ccccc1[N-]C1CCNCC1; 247
- COCNS(=O)(=O)[CH]C(F)(F)F: COCNS(=O)(=O)[CH-]C(F)(F)F; 297
- [C]#CCC(=O)c1cccc(C#C)c1: [C-]#CCC(=O)c1cccc(C#C)c1; 328
- [C]#Cc1cccc(C(=O)CC#C)c1: [C-]#Cc1cccc(C(=O)CC#C)c1; 337
- COC[N]S(=O)(=O)CC(F)(F)F: COC[N-]S(=O)(=O)CC(F)(F)F; 355
- C#CCC=COP([O])(=O)O: C#CCC=COP(=O)([O-])O; 459